## Enthalpies of isomers of C14H23BrN2O3S2, calculated (isolated molecules, 298.15 K, machine-learned potential, ±1.3 kJ/mol)

| isomer | enthalpy above the lowest of these (kJ/mol) |
| --- | --- |
| CC(=O)N[C@H]1CC[C@@](O)(C(=O)N[C@H]2CCSC[C@H](Br)C2)SC1 | 0.0 |
| CC(=O)N[C@H]1CC[C@](O)(C(=O)N[C@@H]2CCSC[C@H](Br)C2)SC1 | 1.0 |
| CC(=O)N[C@H]1CC[C@](O)(C(=O)N[C@H]2CCSC[C@@H](Br)C2)SC1 | 3.1 |
| CC(=O)N[C@H]1CC[C@](O)(C(=O)N[C@H]2CCSC[C@H](Br)C2)SC1 | 16.8 |